Computed conformers (isolated molecules, atoms numbered as in the SMILES, hydrogens last, from a machine-learned potential, ±0.4 kJ/mol)

CC(=O)Cc1cc(C2CCC2)[nH]n1

| conformer | shape | ΔE (kJ/mol) |
| --- | --- | --- |
| 1 | C1-C2-C4-C5 72°; C2-C4-C5-C6 69°; C6-C7-C8-C9 -52° | 0.0 |
| 2 | C1-C2-C4-C5 75°; C2-C4-C5-C6 74°; C6-C7-C8-C9 -58° | 0.0 |
| 3 | C1-C2-C4-C5 -77°; C2-C4-C5-C6 -68°; C6-C7-C8-C9 100° | 0.5 |
| 4 | C1-C2-C4-C5 -74°; C2-C4-C5-C6 -73°; C6-C7-C8-C9 120° | 0.8 |
| 5 | C1-C2-C4-C5 -75°; C2-C4-C5-C6 -74°; C6-C7-C8-C9 -151° | 1.3 |

CC(=O)Cc1cc(CC(C)=O)[nH]n1

| conformer | shape | ΔE (kJ/mol) |
| --- | --- | --- |
| 1 | C1-C2-C4-C5 74°; C2-C4-C5-C6 70°; C6-C7-C8-C9 -155°; C7-C8-C9-C10 157°; hydrogen bond N12-H···O11 2.13 Å | 0.0 |
| 2 | C1-C2-C4-C5 -76°; C2-C4-C5-C6 -73°; C6-C7-C8-C9 -154°; C7-C8-C9-C10 157°; hydrogen bond N12-H···O11 2.13 Å | 0.1 |

CC(=O)Cc1cc(N(C)C)n[nH]1

| conformer | shape | ΔE (kJ/mol) |
| --- | --- | --- |
| 1 | C1-C2-C4-C5 -158°; C2-C4-C5-C6 152°; C6-C7-N8-C9 -34°; hydrogen bond N12-H···O3 2.15 Å | 0.0 |
| 2 | C1-C2-C4-C5 158°; C2-C4-C5-C6 -156°; C6-C7-N8-C9 -30°; hydrogen bond N12-H···O3 2.13 Å | 0.3 |
| 3 | C1-C2-C4-C5 -117°; C2-C4-C5-C6 135°; C6-C7-N8-C9 168° | 1.6 |
| 4 | C1-C2-C4-C5 -103°; C2-C4-C5-C6 131°; C6-C7-N8-C9 165° | 1.8 |
| 5 | C1-C2-C4-C5 101°; C2-C4-C5-C6 -127°; C6-C7-N8-C9 164° | 1.8 |

CC(=O)Cc1cc([S@](C)=O)[nH]n1

| conformer | shape | ΔE (kJ/mol) |
| --- | --- | --- |
| 1 | C1-C2-C4-C5 80°; C2-C4-C5-C6 77°; C6-C7-S8-C9 -71° | 0.0 |
| 2 | C1-C2-C4-C5 -78°; C2-C4-C5-C6 -68°; C6-C7-S8-C9 -74° | 0.3 |
| 3 | C1-C2-C4-C5 162°; C2-C4-C5-C6 53°; C6-C7-S8-C9 -72° | 1.3 |

CC(=O)Nc1cc(-c2ccc(F)cc2)[nH]n1

| conformer | shape | ΔE (kJ/mol) |
| --- | --- | --- |
| 1 | C1-C2-N4-C5 179°; C2-N4-C5-C6 1°; C6-C7-C8-C9 -28° | 0.0 |
| 2 | C1-C2-N4-C5 -1°; C2-N4-C5-C6 0°; C6-C7-C8-C9 148° | 14.8 |
| 3 | C1-C2-N4-C5 0°; C2-N4-C5-C6 -180°; C6-C7-C8-C9 -31° | 14.8 |
| 4 | C1-C2-N4-C5 -177°; C2-N4-C5-C6 179°; C6-C7-C8-C9 -149° | 31.4 |

CC(=O)Nc1cc(-c2ccccc2)n[nH]1

| conformer | shape | ΔE (kJ/mol) |
| --- | --- | --- |
| 1 | C1-C2-N4-C5 179°; C2-N4-C5-C6 -180°; C6-C7-C8-C9 0°; hydrogen bond N15-H···O3 2.07 Å | 0.0 |
| 2 | C1-C2-N4-C5 179°; C2-N4-C5-C6 -179°; C6-C7-C8-C9 178°; hydrogen bond N15-H···O3 2.07 Å | 0.7 |
| 3 | C1-C2-N4-C5 178°; C2-N4-C5-C6 1°; C6-C7-C8-C9 -180° | 21.4 |
| 4 | C1-C2-N4-C5 1°; C2-N4-C5-C6 -1°; C6-C7-C8-C9 2° | 27.9 |
| 5 | C1-C2-N4-C5 0°; C2-N4-C5-C6 -179°; C6-C7-C8-C9 -180° | 30.9 |